## Computed interaction energies (isolated molecules, molecules kept rigid in the shapes that they have in contact, zero with the same shapes far apart, machine-learned potential, ±0.1 kcal/mol)

### C=C=CCC=C and F, C···H

| distance (Å) | energy (kcal/mol) |
| --- | --- |
| 1.77 | -2.2 |
| 1.97 | -4.7 |
| 2.17 | -5.3 |
| 2.37 | -5.0 |
| 2.57 | -4.3 |
| 2.87 | -3.2 |
| 3.17 | -2.3 |
| 3.67 | -1.2 |
| 4.17 | -0.6 |
| 5.17 | -0.1 |
| 6.17 | 0.0 |
| 8.17 | 0.0 |

### O=C1OC[C@@H]1F and N#Cc1ccccc1, C···N

| distance (Å) | energy (kcal/mol) |
| --- | --- |
| 2.73 | -4.6 |
| 2.93 | -7.6 |
| 3.13 | -8.3 |
| 3.33 | -7.9 |
| 3.53 | -7.1 |
| 3.83 | -5.7 |
| 4.13 | -4.5 |
| 4.63 | -3.1 |
| 5.13 | -2.2 |
| 6.13 | -1.2 |
| 7.13 | -0.7 |
| 9.13 | -0.3 |